Reaction enthalpies from bond strengths, calculated (isolated molecules, 298.15 K, bond dissociation enthalpies in kJ/mol, from a machine-learned potential, ±2 kJ/mol):

CC1CN(Cl)CCO1 + ClCl -> CC1OCCN(Cl)C1Cl + Cl; broken C-H in CC1CN(Cl)CCO1 404.0, Cl-Cl in ClCl 242.0; formed C-Cl in CC1OCCN(Cl)C1Cl 343.3, H-Cl in Cl 431.1; ΔH 646.0 - 774.4 = -128.4 kJ/mol